Bond lengths and angles, computed (isolated molecules, atoms numbered as in the SMILES, hydrogens last):

N/N=C/C=C/S

| bond | length (Å) |
| --- | --- |
| N1-N2 | 1.379 |
| N2=C3 | 1.282 |
| C3-C4 | 1.445 |
| C4=C5 | 1.341 |
| C5-S6 | 1.745 |

| angle | value (degrees) |
| --- | --- |
| N1-N2-C3 | 116.5 |
| N2-C3-C4 | 120.2 |
| C3-C4-C5 | 122.1 |
| C4-C5-S6 | 127.1 |

N/N=C/C=C\S

| bond | length (Å) |
| --- | --- |
| N1-N2 | 1.381 |
| N2=C3 | 1.286 |
| C3-C4 | 1.448 |
| C4=C5 | 1.348 |
| C5-S6 | 1.734 |

| angle | value (degrees) |
| --- | --- |
| N1-N2-C3 | 116.4 |
| N2-C3-C4 | 124.1 |
| C3-C4-C5 | 128.7 |
| C4-C5-S6 | 129.2 |

N/N=C\C=C/S

| bond | length (Å) |
| --- | --- |
| N1-N2 | 1.379 |
| N2=C3 | 1.285 |
| C3-C4 | 1.466 |
| C4=C5 | 1.346 |
| C5-S6 | 1.740 |

| angle | value (degrees) |
| --- | --- |
| N1-N2-C3 | 117.7 |
| N2-C3-C4 | 129.4 |
| C3-C4-C5 | 128.6 |
| C4-C5-S6 | 130.3 |

N/N=C\C=C\S

| bond | length (Å) |
| --- | --- |
| N1-N2 | 1.386 |
| N2=C3 | 1.285 |
| C3-C4 | 1.453 |
| C4=C5 | 1.343 |
| C5-S6 | 1.742 |

| angle | value (degrees) |
| --- | --- |
| N1-N2-C3 | 117.2 |
| N2-C3-C4 | 127.3 |
| C3-C4-C5 | 121.0 |
| C4-C5-S6 | 127.6 |

CCO[C@](C)(c1cnc(S)c(OCCN)c1C)C(C)C

| bond | length (Å) |
| --- | --- |
| C1-C2 | 1.515 |
| C2-O3 | 1.422 |
| O3-C4 | 1.432 |
| C4-C5 | 1.529 |
| C4-C6 | 1.530 |
| C6:C7 | 1.392 |
| C7:N8 | 1.338 |
| N8:C9 | 1.325 |
| C9-S10 | 1.761 |
| C9:C11 | 1.397 |
| C11-O12 | 1.373 |
| O12-C13 | 1.436 |
| C13-C14 | 1.506 |
| C14-N15 | 1.457 |
| C11:C16 | 1.393 |
| C16-C17 | 1.505 |
| C4-C18 | 1.549 |
| C18-C19 | 1.526 |
| C18-C20 | 1.526 |
| C16:C6 | 1.412 |

| angle | value (degrees) |
| --- | --- |
| C1-C2-O3 | 111.2 |
| C2-O3-C4 | 116.4 |
| O3-C4-C5 | 109.0 |
| O3-C4-C6 | 109.9 |
| O3-C4-C18 | 104.7 |
| C5-C4-C6 | 112.4 |
| C5-C4-C18 | 110.7 |
| C6-C4-C18 | 109.9 |
| C4-C6-C7 | 119.9 |
| C4-C6-C16 | 122.8 |
| C7-C6-C16 | 117.3 |
| C6-C7-N8 | 125.6 |
| C7-N8-C9 | 116.8 |
| N8-C9-S10 | 119.6 |

Cc1ccc(N(C)P(C)C)cc1O[C@H]1CCCCC[C@H]1C(F)(F)F

| bond | length (Å) |
| --- | --- |
| C1-C2 | 1.499 |
| C2:C3 | 1.383 |
| C3:C4 | 1.396 |
| C4:C5 | 1.392 |
| C5-N6 | 1.411 |
| N6-C7 | 1.452 |
| N6-P8 | 1.714 |
| P8-C9 | 1.831 |
| P8-C10 | 1.836 |
| C5:C11 | 1.404 |
| C11:C12 | 1.384 |
| C12-O13 | 1.365 |
| O13-C14 | 1.422 |
| C14-C15 | 1.531 |
| C15-C16 | 1.529 |
| C16-C17 | 1.530 |
| C17-C18 | 1.531 |
| C18-C19 | 1.530 |
| C19-C20 | 1.531 |
| C20-C21 | 1.519 |
| C21-F22 | 1.334 |
| C21-F23 | 1.346 |
| C21-F24 | 1.340 |
| C12:C2 | 1.404 |
| C20-C14 | 1.526 |

| angle | value (degrees) |
| --- | --- |
| C1-C2-C3 | 122.8 |
| C1-C2-C12 | 120.2 |
| C3-C2-C12 | 117.0 |
| C2-C3-C4 | 122.5 |
| C3-C4-C5 | 119.8 |
| C4-C5-N6 | 121.7 |
| C4-C5-C11 | 118.7 |
| N6-C5-C11 | 119.6 |
| C5-N6-C7 | 116.5 |
| C5-N6-P8 | 119.0 |
| C7-N6-P8 | 120.7 |
| N6-P8-C9 | 102.0 |
| N6-P8-C10 | 102.7 |
| C9-P8-C10 | 98.6 |